A distorted molecule: calculated positions (Å) and forces (eV/Å, ±0.009); atoms in the order of the SMILES, hydrogens last

CC(=O)OC[C@@H](Cl)C(C)(C)C

Energy above the relaxed shape: 6.98 eV

atom  x (Å)  y (Å)  z (Å)  Fx (eV/Å)  Fy (eV/Å)  Fz (eV/Å)
C1    2.32   -3.46  0.46   2.09       0.05       5.63
C2    1.58   -2.29  -0.09  1.13       0.02       2.31
O3    0.94   -2.37  -1.07  -1.21      0.52       -2.13
O4    1.67   -1.19  0.73   1.61       -0.08      -1.20
C5    1.19   0.08   0.12   4.57       -3.57      1.53
C6    -0.07  0.10   0.53   -13.90     -2.11      0.57
Cl7   -0.32  0.09   2.30   0.38       0.69       0.23
C8    -1.25  1.12   -0.27  15.16      2.87       3.53
C9    -2.43  1.09   0.31   -7.99      -1.02      3.24
C10   -0.38  2.54   0.28   -1.66      -0.31      -8.36
C11   -0.91  1.04   -1.68  -1.70      -6.32      0.12
H12   2.03   -4.41  0.08   0.30       -0.29      -1.08
H13   1.90   -3.66  1.69   1.32       1.06       -3.33
H14   3.56   -3.27  0.63   -3.70      -0.63      -0.76
H15   1.31   0.04   -0.86  0.44       -0.24      -4.09
H16   1.71   0.84   0.53   2.17       2.04       1.30
H17   -0.75  -0.88  0.31   2.37       1.52       0.02
H18   -2.97  0.16   0.07   -0.02      -0.26      0.40
H19   -3.00  1.77   -0.25  -1.49      1.43       -0.80
H20   -2.71  1.38   1.40   1.48       -0.67      -1.73
H21   -1.05  3.28   -0.27  1.16       -0.20      0.83
H22   0.66   2.61   -0.27  -1.92      -0.23      1.39
H23   -0.41  2.74   1.24   0.14       0.50       4.67
H24   -1.68  1.48   -2.13  -2.53      2.29       -2.57
H25   -1.29  -0.17  -1.87  1.48       2.75       -0.25
H26   0.05   1.20   -2.14  0.31       0.21       0.53